Enthalpies of isomers, computed (isolated molecules, 298.15 K, ±0.016 eV):

**C5H6N2O2S**

| isomer | ΔH relative to the lowest isomer listed (eV) |
| --- | --- |
| COC(=O)c1cc(S)[nH]n1 | 0.000 |
| NCc1cscc1[N+](=O)[O-] | 2.519 |
| CSc1cc(C(N)=O)no1 | 0.457 |
| CC(=O)Nc1cc(S)on1 | 0.541 |
| CSc1cc(C(N)=O)on1 | 0.456 |
| NCc1ccc([N+](=O)[O-])s1 | 2.625 |

**C3H3NO2**

| isomer | ΔH relative to the lowest isomer listed (eV) |
| --- | --- |
| N#CCOC=O | 0.159 |
| C#CCON=O | 4.214 |
| O=C=NCC=O | 0.000 |